**Computed conformers (isolated molecules, atoms numbered as in the SMILES, hydrogens last, ±0.004 eV)**

C[P@@](C[C@@H](CF)[C@H]1CCO1)c1cccc(Br)c1

conformer: shape, ΔE (eV)
- 1: C1-P2-C3-C4 174°; P2-C3-C4-C5 73°; C3-C4-C5-F6 58°; C3-C4-C7-C8 71°; C1-P2-C11-C12 -46°, 0.000
- 2: C1-P2-C3-C4 169°; P2-C3-C4-C5 79°; C3-C4-C5-F6 65°; C3-C4-C7-C8 -47°; C1-P2-C11-C12 118°, 0.030
- 3: C1-P2-C3-C4 174°; P2-C3-C4-C5 80°; C3-C4-C5-F6 -174°; C3-C4-C7-C8 -49°; C1-P2-C11-C12 89°, 0.040
- 4: C1-P2-C3-C4 59°; P2-C3-C4-C5 99°; C3-C4-C5-F6 62°; C3-C4-C7-C8 -47°; C1-P2-C11-C12 173°, 0.058
- 5: C1-P2-C3-C4 43°; P2-C3-C4-C5 76°; C3-C4-C5-F6 54°; C3-C4-C7-C8 71°; C1-P2-C11-C12 -165°, 0.072

C=C[C@@H](CF)O/C=C/N(C)C

- 1: C1-C2-C3-C4 -111°; C2-C3-C4-F5 -58°; C2-C3-O6-C7 82°; C3-O6-C7-C8 148°; C7-C8-N9-C10 141°, 0.000
- 2: C1-C2-C3-C4 -124°; C2-C3-C4-F5 -65°; C2-C3-O6-C7 158°; C3-O6-C7-C8 131°; C7-C8-N9-C10 -6°, 0.009
- 3: C1-C2-C3-C4 104°; C2-C3-C4-F5 53°; C2-C3-O6-C7 71°; C3-O6-C7-C8 6°; C7-C8-N9-C10 4°, 0.023
- 4: C1-C2-C3-C4 105°; C2-C3-C4-F5 -177°; C2-C3-O6-C7 148°; C3-O6-C7-C8 -141°; C7-C8-N9-C10 -141°, 0.031
- 5: C1-C2-C3-C4 109°; C2-C3-C4-F5 -69°; C2-C3-O6-C7 160°; C3-O6-C7-C8 134°; C7-C8-N9-C10 -6°, 0.040

C=C[C@@H](CF)O/C=C\N(C)C

- 1: C1-C2-C3-C4 117°; C2-C3-C4-F5 -175°; C2-C3-O6-C7 73°; C3-O6-C7-C8 143°; C7-C8-N9-C10 -24°, 0.000
- 2: C1-C2-C3-C4 110°; C2-C3-C4-F5 54°; C2-C3-O6-C7 164°; C3-O6-C7-C8 141°; C7-C8-N9-C10 -22°, 0.029
- 3: C1-C2-C3-C4 -124°; C2-C3-C4-F5 -65°; C2-C3-O6-C7 160°; C3-O6-C7-C8 151°; C7-C8-N9-C10 31°, 0.031
- 4: C1-C2-C3-C4 -127°; C2-C3-C4-F5 56°; C2-C3-O6-C7 164°; C3-O6-C7-C8 129°; C7-C8-N9-C10 152°, 0.036
- 5: C1-C2-C3-C4 113°; C2-C3-C4-F5 54°; C2-C3-O6-C7 169°; C3-O6-C7-C8 -58°; C7-C8-N9-C10 177°, 0.074

CC[Si@@](C)(CCl)c1ccccc1[C@@H](C(=O)N1CCCC1)C(F)(F)F

- 1: C1-C2-Si3-C4 -74°; C2-Si3-C5-Cl6 -74°; C2-Si3-C7-C8 113°; C11-C12-C13-C14 -57°; C12-C13-C14-O15 43°, 0.000
- 2: C1-C2-Si3-C4 -48°; C2-Si3-C5-Cl6 179°; C2-Si3-C7-C8 -23°; C11-C12-C13-C14 -57°; C12-C13-C14-O15 33°, 0.002
- 3: C1-C2-Si3-C4 -68°; C2-Si3-C5-Cl6 54°; C2-Si3-C7-C8 -124°; C11-C12-C13-C14 -59°; C12-C13-C14-O15 43°, 0.012
- 4: C1-C2-Si3-C4 59°; C2-Si3-C5-Cl6 -61°; C2-Si3-C7-C8 109°; C11-C12-C13-C14 -43°; C12-C13-C14-O15 123°, 0.015
- 5: C1-C2-Si3-C4 65°; C2-Si3-C5-Cl6 71°; C2-Si3-C7-C8 -21°; C11-C12-C13-C14 -43°; C12-C13-C14-O15 119°, 0.018

OCCc1cccc2c(Cl)cnc(Br)c12

- 1: H16-O1-C2-C3 -67°; O1-C2-C3-C4 65°; C2-C3-C4-C5 -94°, 0.000
- 2: H16-O1-C2-C3 -70°; O1-C2-C3-C4 176°; C2-C3-C4-C5 94°, 0.009
- 3: H16-O1-C2-C3 170°; O1-C2-C3-C4 -70°; C2-C3-C4-C5 92°, 0.019
- 4: H16-O1-C2-C3 -178°; O1-C2-C3-C4 180°; C2-C3-C4-C5 94°, 0.032
- 5: H16-O1-C2-C3 -63°; O1-C2-C3-C4 -56°; C2-C3-C4-C5 -92°, 0.038

NC[C@@H](CO)C(=O)NCC=O

- 1: H12-N1-C2-C3 58°; N1-C2-C3-C4 -65°; C2-C3-C4-O5 64°; C3-C4-O5-H19 70°; C2-C3-C6-O7 160°; hydrogen bond N1-H···O5 2.17 Å; hydrogen bond O5-H···O11 2.00 Å; hydrogen bond N8-H···N1 1.93 Å, 0.000
- 2: H12-N1-C2-C3 168°; N1-C2-C3-C4 163°; C2-C3-C4-O5 -176°; C3-C4-O5-H19 -64°; C2-C3-C6-O7 -126°; hydrogen bond O5-H···O7 2.03 Å; hydrogen bond N8-H···N1 2.00 Å, 0.061
- 3: H12-N1-C2-C3 -63°; N1-C2-C3-C4 -41°; C2-C3-C4-O5 -43°; C3-C4-O5-H19 71°; C2-C3-C6-O7 -40°; hydrogen bond O5-H···N1 2.20 Å, 0.160
- 4: H12-N1-C2-C3 65°; N1-C2-C3-C4 37°; C2-C3-C4-O5 46°; C3-C4-O5-H19 -70°; C2-C3-C6-O7 86°; hydrogen bond O5-H···N1 2.22 Å; hydrogen bond N8-H···O5 2.05 Å, 0.169
- 5: H12-N1-C2-C3 167°; N1-C2-C3-C4 162°; C2-C3-C4-O5 -66°; C3-C4-O5-H19 -178°; C2-C3-C6-O7 -123°; hydrogen bond N8-H···N1 2.01 Å, 0.185